Distorted molecules, computed positions (pm) and forces (nN, ±0.014). Atoms in the order of the SMILES, hydrogens last

CC/C=N/OC(=O)Cc1ccco1

Energy above the relaxed shape: 63 zJ

atom	x (pm)	y (pm)	z (pm)	Fx (nN)	Fy (nN)	Fz (nN)
C1	-176.0	-73.6	185.5	0.976	-2.388	-0.836
C2	-255.5	37.4	130.2	-0.914	3.301	-2.063
C3	-212.6	80.9	-11.2	0.709	-1.228	1.421
N4	-116.9	15.9	-69.8	-2.706	2.014	0.876
O5	-100.1	77.2	-196.6	0.586	0.311	-0.548
C6	7.2	27.5	-263.2	0.416	-3.378	2.142
O7	31.9	60.7	-373.6	0.121	1.599	-1.987
C8	85.4	-85.3	-192.4	-0.266	-0.793	-0.985
C9	160.3	-36.9	-75.4	0.371	2.742	-0.802
C10	218.4	83.6	-50.1	1.128	-3.028	3.656
C11	277.2	72.1	83.4	-1.835	-1.393	-1.362
C12	241.5	-52.3	127.6	0.596	1.017	-0.788
O13	173.0	-118.1	27.8	0.133	-1.665	2.797
H14	-188.5	-166.3	126.2	0.211	0.780	0.370
H15	-69.4	-50.7	187.9	-0.133	0.042	-0.078
H16	-208.2	-95.8	284.4	-0.333	-0.293	1.410
H17	-244.2	127.9	194.3	-0.166	-0.740	-0.626
H18	-365.0	19.1	126.3	0.969	-0.187	0.115
H19	-260.6	169.0	-56.8	0.464	-0.879	0.087
H20	154.7	-128.0	-267.5	-0.715	0.469	0.420
H21	17.3	-165.1	-158.0	0.350	0.702	-0.464
H22	230.2	164.0	-112.1	0.044	2.788	-2.443
H23	332.9	145.9	136.4	0.244	0.382	0.344
H24	260.0	-103.8	221.0	-0.250	-0.173	-0.652

C[Si](C)(C)COC(=O)OC[N+](=O)[O-]

Energy above the relaxed shape: 47 zJ

atom	x (pm)	y (pm)	z (pm)	Fx (nN)	Fy (nN)	Fz (nN)
C1	114.0	-132.1	36.8	-2.514	0.766	-2.192
Si2	153.3	8.9	-82.8	1.261	-1.766	0.481
C3	248.8	138.7	5.9	1.579	2.122	-1.995
C4	251.1	-53.3	-231.2	-1.001	-0.648	-0.440
C5	-3.9	83.7	-147.2	-1.408	-1.669	-1.030
O6	-88.1	129.4	-37.4	-0.971	-1.046	-0.222
C7	-181.3	43.3	1.3	-0.262	-1.494	-0.202
O8	-208.4	-67.7	-39.5	1.106	1.588	-0.320
O9	-249.7	99.2	103.0	0.745	1.910	0.050
C10	-341.6	18.2	162.7	-0.054	-0.178	0.338
N11	-275.1	-78.0	257.9	1.050	2.276	-1.047
O12	-154.3	-75.5	267.3	0.434	-0.379	0.067
O13	-352.5	-143.8	320.2	-1.557	-2.131	1.641
H14	54.6	-211.1	-14.8	0.632	0.802	0.666
H15	56.6	-96.5	121.6	-0.303	0.076	0.158
H16	202.3	-174.1	74.3	2.197	-1.094	0.761
H17	190.4	182.1	83.4	-0.907	0.506	1.283
H18	340.7	100.3	51.2	-0.132	0.121	-0.295
H19	275.0	226.5	-63.5	-0.293	-2.078	1.391
H20	345.7	-99.3	-203.0	0.259	0.454	0.218
H21	268.4	27.7	-303.3	0.154	-0.397	0.215
H22	197.0	-135.0	-283.0	0.091	0.807	0.231
H23	13.9	170.2	-208.0	0.081	0.804	-0.369
H24	-58.0	8.3	-211.3	0.436	1.242	1.194
H25	-409.2	77.7	222.8	0.105	0.087	0.036
H26	-392.7	-43.6	92.5	-0.733	-0.678	-0.619